Calculated vibrations (isolated molecules, harmonic):

**CN(O)c1nnc(C#CNO)nc1C#N, C7H6N6O2**

Vibrational wavenumbers, cm⁻¹: 33, 46, 58, 76, 105, 140, 154, 174, 218, 246, 267, 291, 336, 358, 382, 419, 424, 438, 456, 487, 507, 538, 581, 631, 670, 699, 718, 773, 821, 920, 956, 1009, 1079, 1115, 1132, 1156, 1182, 1228, 1317, 1382, 1394, 1412, 1449, 1466, 1471, 1489, 1510, 1539, 1570, 2287, 2310, 3048, 3142, 3180, 3547, 3788, 3811
Zero-point energy: 88.5 kcal/mol
Entropy at 298.15 K (vibrations below 60 cm^-1 counted as 60): 508.7 J/(mol K)
Rotational constants (GHz): 1.384, 0.270, 0.230

**CN(O)c1nncc(S(=O)(=O)NC(F)(F)F)c1C(N)=O, C7H8F3N5O4S**

Vibrational wavenumbers, cm⁻¹: 33, 41, 52, 68, 80, 117, 148, 153, 165, 169, 192, 218, 241, 264, 269, 298, 319, 340, 348, 381, 385, 406, 432, 456, 460, 494, 528, 560, 564, 584, 598, 602, 612, 651, 666, 686, 732, 755, 811, 823, 854, 883, 942, 968, 981, 1083, 1116, 1123, 1149, 1160, 1186, 1194, 1210, 1224, 1230, 1268, 1306, 1373, 1395, 1400, 1438, 1447, 1463, 1489, 1496, 1509, 1574, 1596, 1634, 1752, 3050, 3142, 3179, 3226, 3407, 3582, 3716, 3785
Zero-point energy: 116.1 kcal/mol
Entropy at 298.15 K (vibrations below 60 cm^-1 counted as 60): 581.5 J/(mol K)
Rotational constants (GHz): 0.541, 0.229, 0.217

**CN(O)c1nnn(B(O)O)n1, C2H6BN5O3**

Vibrational wavenumbers, cm⁻¹: 52, 75, 114, 120, 194, 232, 249, 280, 315, 398, 428, 449, 517, 540, 592, 631, 652, 697, 706, 780, 946, 996, 1021, 1060, 1083, 1147, 1161, 1216, 1222, 1248, 1265, 1399, 1417, 1452, 1461, 1493, 1514, 1537, 1600, 3038, 3137, 3177, 3807, 3817, 3876
Zero-point energy: 75.9 kcal/mol
Entropy at 298.15 K (vibrations below 60 cm^-1 counted as 60): 424.3 J/(mol K)
Rotational constants (GHz): 2.826, 0.643, 0.531

**CN(O/C=N/O)c1ccc(C(=O)Nc2nnno2)o1, C8H8N6O5**

Vibrational wavenumbers, cm⁻¹: 40, 51, 76, 87, 96, 114, 131, 138, 160, 188, 211, 222, 256, 302, 320, 346, 354, 378, 410, 432, 469, 580, 602, 612, 622, 659, 664, 670, 717, 744, 772, 786, 792, 800, 820, 878, 884, 923, 983, 996, 1019, 1031, 1038, 1042, 1085, 1119, 1159, 1170, 1182, 1202, 1269, 1291, 1306, 1313, 1411, 1419, 1448, 1457, 1489, 1503, 1510, 1545, 1578, 1638, 1646, 1689, 1798, 3036, 3128, 3169, 3169, 3270, 3281, 3386, 3615
Zero-point energy: 116.8 kcal/mol
Entropy at 298.15 K (vibrations below 60 cm^-1 counted as 60): 545.2 J/(mol K)
Rotational constants (GHz): 0.667, 0.266, 0.193

**CN(O/C=N\O)c1ccc(C(=O)Nc2nnno2)o1, C8H8N6O5**

Vibrational wavenumbers, cm⁻¹: 12, 24, 38, 55, 59, 68, 85, 124, 158, 172, 211, 225, 252, 313, 323, 336, 359, 366, 400, 432, 462, 558, 579, 590, 605, 615, 635, 673, 713, 748, 754, 768, 771, 806, 875, 885, 890, 913, 958, 976, 992, 1006, 1034, 1037, 1088, 1124, 1139, 1150, 1184, 1201, 1256, 1294, 1318, 1322, 1396, 1410, 1423, 1449, 1454, 1492, 1506, 1512, 1585, 1633, 1648, 1726, 1787, 3037, 3131, 3169, 3240, 3273, 3284, 3604, 3843
Zero-point energy: 116.6 kcal/mol
Entropy at 298.15 K (vibrations below 60 cm^-1 counted as 60): 567.3 J/(mol K)
Rotational constants (GHz): 0.573, 0.216, 0.162

**CN(P(C)C)S(=O)(=O)[C@H]1C[C@H]2CCCCC[C@H]2[C@H]1P(C)C, C15H31NO2P2S**

Vibrational wavenumbers, cm⁻¹: 26, 46, 63, 73, 81, 93, 96, 110, 116, 136, 149, 169, 185, 197, 201, 210, 214, 224, 231, 239, 251, 258, 275, 278, 284, 302, 313, 348, 360, 364, 373, 400, 416, 459, 499, 511, 529, 547, 592, 628, 682, 687, 703, 719, 723, 735, 778, 811, 822, 826, 833, 835, 853, 866, 874, 877, 889, 920, 922, 946, 955, 958, 970, 980, 992, 1024, 1034, 1038, 1085, 1091, 1115, 1126, 1133, 1147, 1155, 1171, 1177, 1208, 1215, 1226, 1231, 1241, 1255, 1274, 1297, 1303, 1310, 1312, 1320, 1325, 1327, 1330, 1331, 1353, 1364, 1371, 1376, 1384, 1395, 1400, 1402, 1418, 1452, 1459, 1467, 1467, 1470, 1475, 1478, 1483, 1487, 1488, 1491, 1491, 1494, 1501, 1501, 1509, 1512, 2978, 3003, 3004, 3015, 3018, 3018, 3021, 3021, 3030, 3037, 3038, 3039, 3040, 3058, 3060, 3062, 3068, 3070, 3077, 3087, 3105, 3106, 3113, 3118, 3119, 3125, 3126, 3129, 3141, 3148, 3176
Zero-point energy: 284.0 kcal/mol
Entropy at 298.15 K (vibrations below 60 cm^-1 counted as 60): 688.3 J/(mol K)
Rotational constants (GHz): 0.453, 0.169, 0.145